# Bond lengths and angles (computed, isolated molecules, atoms numbered as in the SMILES, hydrogens last)

## N#CCc1ncccc1C(=O)O

| bond | length (Å) |
| --- | --- |
| N1#C2 | 1.156 |
| C2-C3 | 1.464 |
| C3-C4 | 1.514 |
| C4:N5 | 1.333 |
| N5:C6 | 1.335 |
| C6:C7 | 1.387 |
| C7:C8 | 1.385 |
| C8:C9 | 1.393 |
| C9-C10 | 1.485 |
| C10=O11 | 1.204 |
| C10-O12 | 1.347 |
| C9:C4 | 1.404 |

| angle | value (degrees) |
| --- | --- |
| N1-C2-C3 | 178.4 |
| C2-C3-C4 | 111.4 |
| C3-C4-N5 | 114.3 |
| C3-C4-C9 | 123.5 |
| N5-C4-C9 | 122.2 |
| C4-N5-C6 | 118.5 |
| N5-C6-C7 | 123.5 |
| C6-C7-C8 | 118.1 |
| C7-C8-C9 | 119.2 |
| C8-C9-C10 | 120.0 |
| C8-C9-C4 | 118.4 |
| C10-C9-C4 | 121.5 |
| C9-C10-O11 | 125.4 |
| C9-C10-O12 | 112.2 |

## N#CCc1ncccc1C(F)(F)F

| bond | length (Å) |
| --- | --- |
| N1#C2 | 1.156 |
| C2-C3 | 1.465 |
| C3-C4 | 1.514 |
| C4:N5 | 1.332 |
| N5:C6 | 1.334 |
| C6:C7 | 1.387 |
| C7:C8 | 1.386 |
| C8:C9 | 1.388 |
| C9-C10 | 1.503 |
| C10-F11 | 1.343 |
| C10-F12 | 1.333 |
| C10-F13 | 1.336 |
| C9:C4 | 1.399 |

| angle | value (degrees) |
| --- | --- |
| N1-C2-C3 | 179.3 |
| C2-C3-C4 | 110.9 |
| C3-C4-N5 | 114.5 |
| C3-C4-C9 | 123.3 |
| N5-C4-C9 | 122.2 |
| C4-N5-C6 | 118.4 |
| N5-C6-C7 | 123.4 |
| C6-C7-C8 | 118.3 |
| C7-C8-C9 | 118.8 |
| C8-C9-C10 | 119.9 |
| C8-C9-C4 | 118.9 |
| C10-C9-C4 | 121.2 |
| C9-C10-F11 | 111.5 |
| C9-C10-F12 | 111.8 |

## N#CCc1ncccc1OC(F)(F)F

| bond | length (Å) |
| --- | --- |
| N1#C2 | 1.156 |
| C2-C3 | 1.465 |
| C3-C4 | 1.509 |
| C4:N5 | 1.328 |
| N5:C6 | 1.336 |
| C6:C7 | 1.386 |
| C7:C8 | 1.390 |
| C8:C9 | 1.383 |
| C9-O10 | 1.385 |
| O10-C11 | 1.353 |
| C11-F12 | 1.335 |
| C11-F13 | 1.328 |
| C11-F14 | 1.314 |
| C9:C4 | 1.395 |

| angle | value (degrees) |
| --- | --- |
| N1-C2-C3 | 179.2 |
| C2-C3-C4 | 111.7 |
| C3-C4-N5 | 117.2 |
| C3-C4-C9 | 120.7 |
| N5-C4-C9 | 122.1 |
| C4-N5-C6 | 118.2 |
| N5-C6-C7 | 123.1 |
| C6-C7-C8 | 119.2 |
| C7-C8-C9 | 117.3 |
| C8-C9-O10 | 125.5 |
| C8-C9-C4 | 120.1 |
| O10-C9-C4 | 114.4 |
| C9-O10-C11 | 119.9 |
| O10-C11-F12 | 112.0 |

## 2-(4-cyanophenyl)pyridine (N#Cc1ccc(-c2ccccn2)cc1)

| bond | length (Å) |
| --- | --- |
| N1#C2 | 1.158 |
| C2-C3 | 1.434 |
| C3:C4 | 1.397 |
| C4:C5 | 1.385 |
| C5:C6 | 1.397 |
| C6-C7 | 1.482 |
| C7:C8 | 1.397 |
| C8:C9 | 1.386 |
| C9:C10 | 1.388 |
| C10:C11 | 1.390 |
| C11:N12 | 1.332 |
| C6:C13 | 1.397 |
| C13:C14 | 1.386 |
| C14:C3 | 1.395 |
| N12:C7 | 1.340 |

| angle | value (degrees) |
| --- | --- |
| N1-C2-C3 | 179.8 |
| C2-C3-C4 | 120.1 |
| C2-C3-C14 | 119.9 |
| C4-C3-C14 | 120.1 |
| C3-C4-C5 | 119.8 |
| C4-C5-C6 | 120.7 |
| C5-C6-C7 | 119.6 |
| C5-C6-C13 | 119.0 |
| C7-C6-C13 | 121.4 |
| C6-C7-C8 | 121.5 |
| C6-C7-N12 | 116.3 |
| C8-C7-N12 | 122.2 |
| C7-C8-C9 | 119.1 |
| C8-C9-C10 | 118.8 |

## N#Cc1ccc(-c2ncccc2Br)cc1

| bond | length (Å) |
| --- | --- |
| N1#C2 | 1.158 |
| C2-C3 | 1.434 |
| C3:C4 | 1.395 |
| C4:C5 | 1.387 |
| C5:C6 | 1.395 |
| C6-C7 | 1.482 |
| C7:N8 | 1.342 |
| N8:C9 | 1.331 |
| C9:C10 | 1.389 |
| C10:C11 | 1.385 |
| C11:C12 | 1.388 |
| C12-Br13 | 1.890 |
| C6:C14 | 1.396 |
| C14:C15 | 1.385 |
| C15:C3 | 1.396 |
| C12:C7 | 1.400 |

| angle | value (degrees) |
| --- | --- |
| N1-C2-C3 | 180.0 |
| C2-C3-C4 | 119.8 |
| C2-C3-C15 | 119.9 |
| C4-C3-C15 | 120.2 |
| C3-C4-C5 | 119.7 |
| C4-C5-C6 | 120.4 |
| C5-C6-C7 | 121.9 |
| C5-C6-C14 | 119.4 |
| C7-C6-C14 | 118.6 |
| C6-C7-N8 | 115.0 |
| C6-C7-C12 | 124.4 |
| N8-C7-C12 | 120.6 |
| C7-N8-C9 | 119.3 |
| N8-C9-C10 | 123.4 |